Tautomers, calculated (isolated molecules, 298.15 K, ±0.7 kcal/mol)

tautomer A	tautomer B	ΔH (A to B) (kcal/mol)	ΔG (A to B) (kcal/mol)	B at equilibrium (%)
CN(C)c1cccc(C(O)=CC(N)=O)c1	CN(C)c1cccc(C(=O)CC(N)=O)c1	0.3	-0.2	59
CN(C)c1cccc(C(=O)CC(=N)O)c1	CN(C)c1cccc(C(=O)CC(N)=O)c1	-12.8	-13.1	>99
CN(C)c1cccc(C(O)=CC(=N)O)c1	CN(C)c1cccc(C(=O)CC(N)=O)c1	-16.9	-17.7	>99
CN(C)c1cccc(C(=O)C=C(N)O)c1	CN(C)c1cccc(C(=O)CC(N)=O)c1	-4.1	-4.9	>99
CN(C)c1cccc(C(O)=CC2CC2)c1	CN(C)c1cccc(C(=O)CC2CC2)c1	-9.5	-9.8	>99
CN(C)c1cccc(C(O)=CC=O)c1	CN(C)c1cccc(C(=O)CC=O)c1	3.8	2.6	1
CN(C)c1cccc(C(=O)C=CO)c1	CN(C)c1cccc(C(=O)CC=O)c1	4.3	3.2	<1
CN(C)c1cccc(C(O)=CCN)c1	CN(C)c1cccc(C(=O)CCN)c1	-8.3	-8.7	>99